# Calculated conformers (isolated molecules, atoms numbered as in the SMILES, hydrogens last, ±0.004 eV)

## N=C(C[N+](=O)[O-])OCc1ccc(N)cc1

conformer	shape	relative energy (eV)
1	N1-C2-C3-N4 -25°; C2-C3-N4-O5 71°; N1-C2-O7-C8 -7°; C2-O7-C8-C9 -82°; O7-C8-C9-C10 102°; hydrogen bond N1-H···O5 2.24 Å	0.000
2	N1-C2-C3-N4 -26°; C2-C3-N4-O5 -110°; N1-C2-O7-C8 -6°; C2-O7-C8-C9 -84°; O7-C8-C9-C10 100°; hydrogen bond N1-H···O6 2.23 Å	0.001
3	N1-C2-C3-N4 -22°; C2-C3-N4-O5 -111°; N1-C2-O7-C8 -1°; C2-O7-C8-C9 -179°; O7-C8-C9-C10 -84°; hydrogen bond N1-H···O6 2.24 Å	0.013
4	N1-C2-C3-N4 128°; C2-C3-N4-O5 126°; N1-C2-O7-C8 -9°; C2-O7-C8-C9 -77°; O7-C8-C9-C10 111°	0.059
5	N1-C2-C3-N4 -123°; C2-C3-N4-O5 -149°; N1-C2-O7-C8 11°; C2-O7-C8-C9 167°; O7-C8-C9-C10 -63°	0.085

## N=C(C[N+](=O)[O-])OCc1cccs1

conformer	shape	relative energy (eV)
1	N1-C2-C3-N4 -24°; C2-C3-N4-O5 65°; N1-C2-O7-C8 -6°; C2-O7-C8-C9 -82°; O7-C8-C9-C10 96°; hydrogen bond N1-H···O5 2.19 Å	0.000
2	N1-C2-C3-N4 -25°; C2-C3-N4-O5 66°; N1-C2-O7-C8 1°; C2-O7-C8-C9 83°; O7-C8-C9-C10 -99°; hydrogen bond N1-H···O5 2.19 Å	0.007
3	N1-C2-C3-N4 23°; C2-C3-N4-O5 112°; N1-C2-O7-C8 3°; C2-O7-C8-C9 179°; O7-C8-C9-C10 107°; hydrogen bond N1-H···O6 2.23 Å	0.017
4	N1-C2-C3-N4 -23°; C2-C3-N4-O5 67°; N1-C2-O7-C8 -2°; C2-O7-C8-C9 -177°; O7-C8-C9-C10 106°; hydrogen bond N1-H···O5 2.22 Å	0.019

## N=C(Cc1ccc(C(F)(F)F)cc1)OCB(O)O

conformer	shape	relative energy (eV)
1	N1-C2-C3-C4 -111°; C2-C3-C4-C5 -97°; C6-C7-C8-F9 153°; N1-C2-O14-C15 4°; C2-O14-C15-B16 71°	0.000
2	N1-C2-C3-C4 -127°; C2-C3-C4-C5 79°; C6-C7-C8-F9 89°; N1-C2-O14-C15 2°; C2-O14-C15-B16 167°	0.006
3	N1-C2-C3-C4 -123°; C2-C3-C4-C5 69°; C6-C7-C8-F9 167°; N1-C2-O14-C15 1°; C2-O14-C15-B16 173°	0.010

## N=C(Cc1ccc(C(F)(F)F)cc1)OCCCO

conformer	shape	relative energy (eV)
1	N1-C2-C3-C4 -1°; C2-C3-C4-C5 101°; C6-C7-C8-F9 -33°; N1-C2-O14-C15 -3°; C2-O14-C15-C16 98°; hydrogen bond O18-H···N1 1.97 Å	0.000
2	N1-C2-C3-C4 0°; C2-C3-C4-C5 94°; C6-C7-C8-F9 41°; N1-C2-O14-C15 -5°; C2-O14-C15-C16 102°; hydrogen bond O18-H···N1 1.96 Å	0.126
3	N1-C2-C3-C4 0°; C2-C3-C4-C5 82°; C6-C7-C8-F9 116°; N1-C2-O14-C15 1°; C2-O14-C15-C16 -180°	0.143
4	N1-C2-C3-C4 115°; C2-C3-C4-C5 94°; C6-C7-C8-F9 95°; N1-C2-O14-C15 -8°; C2-O14-C15-C16 -174°	0.188
5	N1-C2-C3-C4 0°; C2-C3-C4-C5 -89°; C6-C7-C8-F9 -91°; N1-C2-O14-C15 0°; C2-O14-C15-C16 179°	0.214

## N=C(Cc1ccc(Cl)cc1)OCC1CC1

conformer	shape	relative energy (eV)
1	N1-C2-C3-C4 1°; C2-C3-C4-C5 -89°; N1-C2-O11-C12 1°; C2-O11-C12-C13 180°; O11-C12-C13-C14 151°	0.000
2	N1-C2-C3-C4 5°; C2-C3-C4-C5 82°; N1-C2-O11-C12 0°; C2-O11-C12-C13 -174°; O11-C12-C13-C14 152°	0.003
3	N1-C2-C3-C4 1°; C2-C3-C4-C5 91°; N1-C2-O11-C12 1°; C2-O11-C12-C13 78°; O11-C12-C13-C14 143°	0.004
4	N1-C2-C3-C4 1°; C2-C3-C4-C5 89°; N1-C2-O11-C12 2°; C2-O11-C12-C13 95°; O11-C12-C13-C14 -155°	0.018

## N=C(Cc1ccc(Cl)cc1)OCCN

conformer	shape	relative energy (eV)
1	N1-C2-C3-C4 -1°; C2-C3-C4-C5 90°; N1-C2-O11-C12 -1°; C2-O11-C12-C13 86°; O11-C12-C13-N14 62°	0.000
2	N1-C2-C3-C4 115°; C2-C3-C4-C5 89°; N1-C2-O11-C12 -4°; C2-O11-C12-C13 -171°; O11-C12-C13-N14 62°	0.001
3	N1-C2-C3-C4 0°; C2-C3-C4-C5 -88°; N1-C2-O11-C12 -1°; C2-O11-C12-C13 -180°; O11-C12-C13-N14 179°	0.012
4	N1-C2-C3-C4 -115°; C2-C3-C4-C5 57°; N1-C2-O11-C12 7°; C2-O11-C12-C13 80°; O11-C12-C13-N14 56°	0.016
5	N1-C2-C3-C4 1°; C2-C3-C4-C5 -92°; N1-C2-O11-C12 0°; C2-O11-C12-C13 178°; O11-C12-C13-N14 -179°	0.029